Bond strengths, calculated (isolated molecules, 298.15 K, ±0.5 kcal/mol)

CN(C)CC=CC(=O)CC1CC1

bond: radicals formed, bond dissociation enthalpy (kcal/mol)
C-N: [CH3] (methyl radical) + C[N]CC=CC(=O)CC1CC1, 79.2
C-N: C[N]C + [CH2]C=CC(=O)CC1CC1, 62.3
C-C: [CH2]N(C)C + [CH]=CC(=O)CC1CC1, 93.0
C-C: [CH]=CCN(C)C + O=[C]CC1CC1, 96.4
C-C: CN(C)CC=C[C]=O + [CH2]C1CC1, 80.2
C-C: [CH2]C(=O)C=CCN(C)C + [CH]1CC1, 92.4
C-H: [CH2]N(C)CC=CC(=O)CC1CC1 + [H] (hydrogen atom), 94.6
C-H: CN(C)[CH]C=CC(=O)CC1CC1 + [H] (hydrogen atom), 73.5
C-H: CN(C)C[C]=CC(=O)CC1CC1 + [H] (hydrogen atom), 108.3
C-H: CN(C)CC=[C]C(=O)CC1CC1 + [H] (hydrogen atom), 108.6
C-H: CN(C)CC=CC(=O)[CH]C1CC1 + [H] (hydrogen atom), 88.1
C-H: CN(C)CC=CC(=O)C[C]1CC1 + [H] (hydrogen atom), 106.2
C-H: CN(C)CC=CC(=O)CC1[CH]C1 + [H] (hydrogen atom), 108.8

CN(C)CC=CC(=O)CC=O

C-N: [CH3] (methyl radical) + C[N]CC=CC(=O)CC=O, 78.8
C-N: C[N]C + [CH2]C=CC(=O)CC=O, 62.4
C-C: [CH2]N(C)C + [CH]=CC(=O)CC=O, 93.8
C-C: [CH]=CCN(C)C + O=[C]CC=O, 97.8
C-C: CN(C)CC=C[C]=O + [CH2]C=O, 75.2
C-C: [CH2]C(=O)C=CCN(C)C + [CH]=O (formyl radical), 76.5
C-H: [CH2]N(C)CC=CC(=O)CC=O + [H] (hydrogen atom), 93.0
C-H: CN(C)[CH]C=CC(=O)CC=O + [H] (hydrogen atom), 70.8
C-H: CN(C)C[C]=CC(=O)CC=O + [H] (hydrogen atom), 108.6
C-H: CN(C)CC=[C]C(=O)CC=O + [H] (hydrogen atom), 107.5
C-H: CN(C)CC=CC(=O)[CH]C=O + [H] (hydrogen atom), 90.1
C-H: CN(C)CC=CC(=O)C[C]=O + [H] (hydrogen atom), 89.1

CN(C)CC=CC(=O)CCN

C-N: [CH3] (methyl radical) + C[N]CC=CC(=O)CCN, 78.8
C-N: C[N]C + [CH2]C=CC(=O)CCN, 62.9
C-C: [CH2]N(C)C + [CH]=CC(=O)CCN, 93.3
C-C: [CH]=CCN(C)C + NCC[C]=O, 97.3
C-C: CN(C)CC=C[C]=O + [CH2]CN, 85.3
C-C: [CH2]C(=O)C=CCN(C)C + [CH2]N, 78.3
C-N: [CH2]CC(=O)C=CCN(C)C + [NH2] (amino radical), 87.0
C-H: [CH2]N(C)CC=CC(=O)CCN + [H] (hydrogen atom), 94.6
C-H: CN(C)[CH]C=CC(=O)CCN + [H] (hydrogen atom), 74.3
C-H: CN(C)C[C]=CC(=O)CCN + [H] (hydrogen atom), 108.9
C-H: CN(C)CC=[C]C(=O)CCN + [H] (hydrogen atom), 109.3
C-H: CN(C)CC=CC(=O)[CH]CN + [H] (hydrogen atom), 93.8
C-H: CN(C)CC=CC(=O)C[CH]N + [H] (hydrogen atom), 92.4
N-H: CN(C)CC=CC(=O)CC[NH] + [H] (hydrogen atom), 101.2

CN(C)CC=CC(=O)CCO

C-N: [CH3] (methyl radical) + C[N]CC=CC(=O)CCO, 78.8
C-N: C[N]C + [CH2]C=CC(=O)CCO, 62.4
C-C: [CH2]N(C)C + [CH]=CC(=O)CCO, 93.9
C-C: [CH]=CCN(C)C + O=[C]CCO, 98.1
C-C: CN(C)CC=C[C]=O + [CH2]CO, 86.3
C-C: [CH2]C(=O)C=CCN(C)C + [CH2]O, 83.6
C-O: [CH2]CC(=O)C=CCN(C)C + [OH] (hydroxyl radical), 96.5
C-H: [CH2]N(C)CC=CC(=O)CCO + [H] (hydrogen atom), 92.8
C-H: CN(C)[CH]C=CC(=O)CCO + [H] (hydrogen atom), 71.6
C-H: CN(C)C[C]=CC(=O)CCO + [H] (hydrogen atom), 108.9
C-H: CN(C)CC=[C]C(=O)CCO + [H] (hydrogen atom), 108.4
C-H: CN(C)CC=CC(=O)[CH]CO + [H] (hydrogen atom), 93.6
C-H: CN(C)CC=CC(=O)C[CH]O + [H] (hydrogen atom), 95.0
O-H: CN(C)CC=CC(=O)CC[O] + [H] (hydrogen atom), 108.1

CN(C)CC=CC(=O)CCl

C-N: [CH3] (methyl radical) + C[N]CC=CC(=O)CCl, 78.7
C-N: C[N]C + [CH2]C=CC(=O)CCl, 61.7
C-C: [CH2]N(C)C + [CH]=CC(=O)CCl, 94.0
C-C: [CH]=CCN(C)C + O=[C]CCl, 96.6
C-C: CN(C)CC=C[C]=O + [CH2]Cl, 79.1
C-Cl: [CH2]C(=O)C=CCN(C)C + [Cl] (chlorine atom), 75.7
C-H: [CH2]N(C)CC=CC(=O)CCl + [H] (hydrogen atom), 94.3
C-H: CN(C)[CH]C=CC(=O)CCl + [H] (hydrogen atom), 70.5
C-H: CN(C)C[C]=CC(=O)CCl + [H] (hydrogen atom), 108.9
C-H: CN(C)CC=[C]C(=O)CCl + [H] (hydrogen atom), 108.1
C-H: CN(C)CC=CC(=O)[CH]Cl + [H] (hydrogen atom), 89.4

CN(C)CC=CC(=O)CO

C-N: [CH3] (methyl radical) + C[N]CC=CC(=O)CO, 79.2
C-N: C[N]C + [CH2]C=CC(=O)CO, 62.1
C-C: [CH2]N(C)C + [CH]=CC(=O)CO, 93.6
C-C: [CH]=CCN(C)C + O=[C]CO, 99.6
C-C: CN(C)CC=C[C]=O + [CH2]O, 82.2
C-O: [CH2]C(=O)C=CCN(C)C + [OH] (hydroxyl radical), 90.3
C-H: [CH2]N(C)CC=CC(=O)CO + [H] (hydrogen atom), 93.1
C-H: CN(C)[CH]C=CC(=O)CO + [H] (hydrogen atom), 72.1
C-H: CN(C)C[C]=CC(=O)CO + [H] (hydrogen atom), 108.9
C-H: CN(C)CC=[C]C(=O)CO + [H] (hydrogen atom), 109.5
C-H: CN(C)CC=CC(=O)[CH]O + [H] (hydrogen atom), 79.9
O-H: CN(C)CC=CC(=O)C[O] + [H] (hydrogen atom), 108.4

CN(C)CC=CC(=O)C[N+](=O)[O-]

C-N: [CH3] (methyl radical) + C[N]CC=CC(=O)C[N+](=O)[O-], 79.0
C-N: C[N]C + [CH2]C=CC(=O)C[N+](=O)[O-], 61.8
C-C: [CH2]N(C)C + [CH]=CC(=O)C[N+](=O)[O-], 94.0
C-C: [CH]=CCN(C)C + O=[C]C[N+](=O)[O-], 98.8
C-C: CN(C)CC=C[C]=O + [CH2][N+](=O)[O-], 79.9
C-H: [CH2]N(C)CC=CC(=O)C[N+](=O)[O-] + [H] (hydrogen atom), 93.2
C-H: CN(C)[CH]C=CC(=O)C[N+](=O)[O-] + [H] (hydrogen atom), 69.1
C-H: CN(C)C[C]=CC(=O)C[N+](=O)[O-] + [H] (hydrogen atom), 108.9
C-H: CN(C)CC=[C]C(=O)C[N+](=O)[O-] + [H] (hydrogen atom), 107.0
C-H: CN(C)CC=CC(=O)[CH][N+](=O)[O-] + [H] (hydrogen atom), 93.9
C-N: [CH2]C(=O)C=CCN(C)C + O=[N+][O-], 51.6

COC(=O)CC(=O)C=CCBr

C-O: [CH3] (methyl radical) + [O]C(=O)CC(=O)C=CCBr, 89.1
C-O: C[O] (methoxy radical) + O=[C]CC(=O)C=CCBr, 100.7
C-C: CO[C]=O + [CH2]C(=O)C=CCBr, 86.2
C-C: [CH2]C(=O)OC + O=[C]C=CCBr, 78.7
C-C: COC(=O)C[C]=O + [CH]=CCBr, 97.6
C-C: [CH]=CC(=O)CC(=O)OC + [CH2]Br, 100.8
C-Br: [CH2]C=CC(=O)CC(=O)OC + [Br] (bromine atom), 53.1
C-H: [CH2]OC(=O)CC(=O)C=CCBr + [H] (hydrogen atom), 99.9
C-H: COC(=O)[CH]C(=O)C=CCBr + [H] (hydrogen atom), 92.8
C-H: COC(=O)CC(=O)[C]=CCBr + [H] (hydrogen atom), 109.2
C-H: COC(=O)CC(=O)C=[C]CBr + [H] (hydrogen atom), 109.5
C-H: COC(=O)CC(=O)C=C[CH]Br + [H] (hydrogen atom), 82.8